Distorted molecules: computed positions (nm), relaxed positions (nm), forces (kJ/mol/nm, ±9) and work on the way back, half of force times distance (kJ/mol); atoms in the order of the SMILES, hydrogens last

## CC(=O)OCC(=O)/N=C/c1ccc(N)cc1

Positions:
C1 0.4292 -0.3800 0.1314
C2 0.3258 -0.2858 0.1460
O3 0.3362 -0.1597 0.1358
O4 0.2038 -0.3430 0.1846
C5 0.0987 -0.2500 0.1695
C6 0.0701 -0.1866 0.0310
O7 0.1231 -0.2472 -0.0729
N8 -0.0323 -0.0918 0.0331
C9 -0.0119 0.0032 -0.0470
C10 -0.1205 0.1065 -0.0727
C11 -0.2195 0.1219 -0.0071
C12 -0.3075 0.2322 -0.0306
C13 -0.2796 0.3428 -0.1139
N14 -0.3619 0.4340 -0.1405
C15 -0.1548 0.3221 -0.1887
C16 -0.0706 0.2159 -0.1803
H17 0.4120 -0.4576 0.2129
H18 0.4015 -0.4291 0.0513
H19 0.5182 -0.3436 0.1396
H20 0.1236 -0.1459 0.2300
H21 -0.0052 -0.2799 0.2043
H22 0.0631 0.0082 -0.1144
H23 -0.2461 0.0491 0.0692
H24 -0.3902 0.2260 0.0296
H25 -0.4459 0.4273 -0.1062
H26 -0.3443 0.4965 -0.2198
H27 -0.1369 0.3897 -0.2582
H28 0.0056 0.1949 -0.2322

Relaxed positions:
C1 0.4232 -0.3898 0.1356
C2 0.3218 -0.2804 0.1470
O3 0.3422 -0.1630 0.1314
O4 0.2000 -0.3306 0.1774
C5 0.0960 -0.2347 0.1753
C6 0.0644 -0.1902 0.0341
O7 0.1120 -0.2418 -0.0640
N8 -0.0314 -0.0873 0.0327
C9 -0.0120 0.0043 -0.0550
C10 -0.1032 0.1155 -0.0749
C11 -0.2218 0.1278 -0.0016
C12 -0.3071 0.2340 -0.0235
C13 -0.2763 0.3315 -0.1196
N14 -0.3596 0.4407 -0.1373
C15 -0.1577 0.3197 -0.1927
C16 -0.0727 0.2128 -0.1702
H17 0.4115 -0.4612 0.2166
H18 0.4062 -0.4423 0.0418
H19 0.5229 -0.3470 0.1357
H20 0.1213 -0.1472 0.2351
H21 0.0082 -0.2829 0.2176
H22 0.0766 0.0012 -0.1188
H23 -0.2454 0.0527 0.0725
H24 -0.3985 0.2432 0.0337
H25 -0.4553 0.4276 -0.1094
H26 -0.3509 0.4884 -0.2252
H27 -0.1327 0.3947 -0.2665
H28 0.0187 0.2042 -0.2275

Forces:
C1 -3328 -2848 4577
C2 -2488 6130 1242
O3 -166 -4181 57
O4 199 884 -1315
C5 -1073 4309 1316
C6 2462 -5200 -2887
O7 -2302 3281 3713
N8 1157 -1111 689
C9 -4820 1772 -132
C10 14092 -74 -8367
C11 -10168 2222 5718
C12 1392 585 -346
C13 4921 -7755 1162
N14 1802 5352 -3851
C15 -1000 -1739 2125
C16 -8191 -1209 7151
H17 375 864 -767
H18 -381 -2521 -4359
H19 5015 2093 -109
H20 -523 -2616 -857
H21 1637 -448 -63
H22 2913 -46 -1636
H23 -118 167 -26
H24 -2205 449 1072
H25 -5250 -22 1922
H26 -351 -475 835
H27 950 3200 -3066
H28 5449 -1060 -3799

Work:
C1 33.6
C2 22.1
O3 6.3
O4 9.8
C5 38.2
C6 -2.1
O7 38.2
N8 -2.1
C9 1.7
C10 130.8
C11 34.0
C12 -0.4
C13 48.6
N14 13.8
C15 -0.7
C16 46.6
H17 -3.1
H18 36.4
H19 8.4
H20 0.1
H21 11.2
H22 23.4
H23 0.2
H24 15.2
H25 21.6
H26 0.8
H27 22.7
H28 21.8

Sum of the work: 577.3 kJ/mol. Energy above the relaxed shape: 556.9 kJ/mol

## C=C[C@@H](OC(=O)CC(C)=O)B(O)O

Positions:
C1 0.3247 -0.1050 0.1552
C2 0.2328 -0.0433 0.0811
C3 0.0949 -0.0962 0.0606
O4 0.0031 0.0116 0.0944
C5 -0.1229 -0.0114 0.0575
O6 -0.1574 -0.1117 -0.0008
C7 -0.2130 0.1030 0.0945
C8 -0.1929 0.2251 0.0047
C9 -0.1750 0.1990 -0.1421
O10 -0.1948 0.3360 0.0523
B11 0.0742 -0.1445 -0.0902
O12 0.0688 -0.0481 -0.1862
O13 0.0800 -0.2749 -0.1283
H14 0.4255 -0.0668 0.1628
H15 0.3015 -0.1955 0.2098
H16 0.2571 0.0475 0.0273
H17 0.0759 -0.1782 0.1305
H18 -0.1955 0.1341 0.1971
H19 -0.3160 0.0692 0.0830
H20 -0.1751 0.2932 -0.1962
H21 -0.0621 0.1358 -0.1623
H22 -0.2544 0.1339 -0.1786
H23 0.0605 -0.0862 -0.2739
H24 0.0784 -0.3370 -0.0556

Relaxed positions:
C1 0.3247 -0.1050 0.1552
C2 0.2328 -0.0433 0.0811
C3 0.0949 -0.0962 0.0606
O4 0.0031 0.0116 0.0944
C5 -0.1229 -0.0114 0.0575
O6 -0.1574 -0.1117 -0.0008
C7 -0.2130 0.1030 0.0945
C8 -0.1929 0.2251 0.0047
C9 -0.1750 0.1990 -0.1421
O10 -0.1948 0.3360 0.0523
B11 0.0742 -0.1445 -0.0902
O12 0.0688 -0.0481 -0.1862
O13 0.0800 -0.2749 -0.1283
H14 0.4255 -0.0668 0.1628
H15 0.3015 -0.1955 0.2098
H16 0.2571 0.0475 0.0273
H17 0.0759 -0.1782 0.1305
H18 -0.1955 0.1341 0.1971
H19 -0.3160 0.0692 0.0830
H20 -0.1751 0.2932 -0.1962
H21 -0.0809 0.1464 -0.1590
H22 -0.2544 0.1339 -0.1786
H23 0.0605 -0.0862 -0.2739
H24 0.0784 -0.3370 -0.0556

Forces:
C1 6 25 -15
C2 23 -25 32
C3 -31 -10 -7
O4 30 -15 2
C5 -47 14 -13
O6 21 -2 10
C7 -18 6 7
C8 179 -202 -90
C9 2824 -1515 -467
O10 -9 89 1
B11 2 -50 60
O12 33 -11 -21
O13 2 26 -13
H14 -10 -4 2
H15 -5 -5 2
H16 2 14 -9
H17 8 9 -16
H18 0 -2 -6
H19 7 -6 1
H20 142 -63 -22
H21 -3300 1831 605
H22 148 -109 -31
H23 -3 1 -18
H24 -6 1 5

Work:
C1 0.0
C2 0.0
C3 0.0
O4 0.0
C5 0.0
O6 0.0
C7 0.0
C8 0.0
C9 0.0
O10 0.0
B11 0.0
O12 0.0
O13 0.0
H14 0.0
H15 0.0
H16 0.0
H17 0.0
H18 0.0
H19 0.0
H20 0.0
H21 41.7
H22 0.0
H23 0.0
H24 0.0

Sum of the work: 41.7 kJ/mol. Energy above the relaxed shape: 50.8 kJ/mol

## CO[C@@H]1C(=O)NC(=O)[C@H]1F

Positions:
C1 0.2038 0.1347 0.0030
O2 0.0613 0.1262 -0.0154
C3 0.0083 0.0171 0.0298
C4 0.0185 -0.1035 -0.0870
O5 0.1087 -0.1486 -0.1486
N6 -0.1051 -0.1490 -0.0661
C7 -0.2017 -0.0969 0.0106
O8 -0.3129 -0.1254 0.0366
C9 -0.1349 0.0306 0.0635
F10 -0.1628 0.0713 0.1810
H11 0.2497 0.1258 0.0952
H12 0.2553 0.2135 -0.0497
H13 0.2509 0.0518 -0.0780
H14 0.0606 -0.0015 0.1297
H15 -0.1273 -0.2517 -0.1010
H16 -0.1781 0.1071 -0.0065

Relaxed positions:
C1 0.2141 0.1303 -0.0066
O2 0.0724 0.1313 -0.0203
C3 0.0114 0.0164 0.0288
C4 0.0169 -0.1031 -0.0675
O5 0.1102 -0.1396 -0.1339
N6 -0.1076 -0.1638 -0.0630
C7 -0.2019 -0.0953 0.0122
O8 -0.3120 -0.1337 0.0395
C9 -0.1374 0.0382 0.0491
F10 -0.1697 0.0747 0.1767
H11 0.2417 0.1181 0.0984
H12 0.2486 0.2270 -0.0418
H13 0.2587 0.0509 -0.0660
H14 0.0554 -0.0158 0.1240
H15 -0.1277 -0.2506 -0.1102
H16 -0.1728 0.1150 -0.0198

Forces:
C1 866 -2662 -5809
O2 2862 5381 -933
C3 1683 -3065 1477
C4 -342 2650 4879
O5 515 -280 -1043
N6 -2479 -8008 -3745
C7 2008 3620 2344
O8 -1761 -1772 -247
C9 -930 509 -5241
F10 -683 522 3977
H11 -69 -518 2217
H12 -1056 1254 140
H13 -1003 1186 2567
H14 -493 -1141 -1033
H15 446 2660 313
H16 437 -335 139

Work:
C1 38.2
O2 31.9
C3 2.9
C4 48.4
O5 -8.5
N6 56.6
C7 4.6
O8 6.2
C9 40.8
F10 -5.3
H11 5.8
H12 12.6
H13 11.0
H14 12.4
H15 -0.1
H16 -1.1

Sum of the work: 256.3 kJ/mol. Energy above the relaxed shape: 267.4 kJ/mol